Proton affinities (calculated, isolated molecules, 298.15 K, from a machine-learned potential, ±0.5 kcal/mol):

S=C(NS)Nc1ccccc1:

ion formed: atom; proton affinity (kcal/mol)
SNC(=[SH+])Nc1ccccc1: S; 220.4

[SiH3]c1ccc(-c2ccncc2)o1:

[SiH3]c1ccc(-c2cc[nH+]cc2)o1: N; 229.7

NCC(CCl)CC1CCC1:

[NH3+]CC(CCl)CC1CCC1: N; 224.5

C=CCCC(N)(O)C=O:

C=CCCC([NH3+])(O)C=O: N; 215.3
C=CCCC(N)(O)C=[OH+]: O; 197.3